Tautomers (calculated, isolated molecules, 298.15 K, ±1.7 kJ/mol)

tautomer A          tautomer B          ΔH (A to B) (kJ/mol)  ΔG (A to B) (kJ/mol)
NS(=O)(=O)CC=C(O)O  NS(=O)(=O)CCC(=O)O  -80.9                 -82.0
CC(O)=CNS(C)(=O)=O  CC(=O)CNS(C)(=O)=O  -26.0                 -31.2
C=C(O)CNS(C)(=O)=O  CC(=O)CNS(C)(=O)=O  -42.9                 -48.9
CCNS(=O)(=O)C=CO    CCNS(=O)(=O)CC=O    -8.0                  -11.9
CCS(=O)(=O)NC=CO    CCS(=O)(=O)NCC=O    -21.9                 -24.7